**Bond strengths, calculated (gas phase, 298.15 K, machine-learned potential, ±2 kJ/mol)**

CC(OB(O)O)c1nccnn1:

bond: radicals formed; bond dissociation enthalpy (kJ/mol)
- C-C: [CH3] + OB(O)O[CH]c1nccnn1; 335.6
- C-O: C[CH]c1nccnn1 + [O]B(O)O; 351.9
- B-O: CC([O])c1nccnn1 + O[B]O; 571.1
- B-O: CC(O[B]O)c1nccnn1 + [OH]; 619.8
- C-C: C[CH]OB(O)O + [c]1nccnn1; 412.4
- C-H: [CH2]C(OB(O)O)c1nccnn1 + [H]; 435.6
- C-H: C[C](OB(O)O)c1nccnn1 + [H]; 350.4
- O-H: CC(OB([O])O)c1nccnn1 + [H]; 497.6
- C-H: CC(OB(O)O)c1n[c]cnn1 + [H]; 442.6
- C-H: CC(OB(O)O)c1nc[c]nn1 + [H]; 460.0

O=C1CC(S)N1:

- C-S: O=C1C[CH]N1 + [SH]; 308.0
- C-H: O=C1[CH]C(S)N1 + [H]; 419.6
- C-H: O=C1C[C](S)N1 + [H]; 396.3
- S-H: O=C1CC([S])N1 + [H]; 367.2
- N-H: O=C1CC(S)[N]1 + [H]; 455.8

C=CC(c1ccc(N)cc1)S(C)=O:

- C-C: [CH]=C + CS(=O)[CH]c1ccc(N)cc1; 375.1
- C-C: C=C[CH]S(C)=O + Nc1cc[c]cc1; 377.9
- C-N: C=CC(c1cc[c]cc1)S(C)=O + [NH2]; 438.7
- C-S: C=C[CH]c1ccc(N)cc1 + C[S]=O; 138.2
- C-S: C=CC([S]=O)c1ccc(N)cc1 + [CH3]; 231.4
- C-H: [CH]=CC(c1ccc(N)cc1)S(C)=O + [H]; 467.6
- C-H: C=[C]C(c1ccc(N)cc1)S(C)=O + [H]; 449.8
- C-H: C=C[C](c1ccc(N)cc1)S(C)=O + [H]; 338.6
- C-H: C=CC(c1[c]cc(N)cc1)S(C)=O + [H]; 471.8
- C-H: C=CC(c1c[c]c(N)cc1)S(C)=O + [H]; 474.3
- N-H: C=CC(c1ccc([NH])cc1)S(C)=O + [H]; 382.5
- C-H: [CH2]S(=O)C(C=C)c1ccc(N)cc1 + [H]; 423.3

C=CC(NC=CC)c1ccc(Cl)cc1:

- C-C: [CH]=C + CC=CN[CH]c1ccc(Cl)cc1; 337.1
- C-N: C=C[CH]c1ccc(Cl)cc1 + CC=C[NH]; 198.9
- C-N: C=CC([NH])c1ccc(Cl)cc1 + [CH]=CC; 418.3
- C-C: [CH]=CNC(C=C)c1ccc(Cl)cc1 + [CH3]; 425.8
- C-C: C=C[CH]NC=CC + Clc1cc[c]cc1; 338.7
- C-Cl: C=CC(NC=CC)c1cc[c]cc1 + [Cl]; 407.0
- C-H: [CH]=CC(NC=CC)c1ccc(Cl)cc1 + [H]; 465.8
- C-H: C=[C]C(NC=CC)c1ccc(Cl)cc1 + [H]; 458.8
- C-H: C=C[C](NC=CC)c1ccc(Cl)cc1 + [H]; 312.0
- N-H: C=CC([N]C=CC)c1ccc(Cl)cc1 + [H]; 350.1
- C-H: C=CC(N[C]=CC)c1ccc(Cl)cc1 + [H]; 452.9
- C-H: C=CC(NC=[C]C)c1ccc(Cl)cc1 + [H]; 457.1
- C-H: [CH2]C=CNC(C=C)c1ccc(Cl)cc1 + [H]; 353.4
- C-H: C=CC(NC=CC)c1[c]cc(Cl)cc1 + [H]; 472.4
- C-H: C=CC(NC=CC)c1c[c]c(Cl)cc1 + [H]; 478.1

CS(=O)(=O)CC=CCF:

- C-S: [CH3] + O=[S](=O)CC=CCF; 304.0
- C-S: C[S](=O)=O + [CH2]C=CCF; 242.4
- C-C: [CH2]S(C)(=O)=O + [CH]=CCF; 439.6
- C-C: [CH]=CCS(C)(=O)=O + [CH2]F; 429.0
- C-F: [CH2]C=CCS(C)(=O)=O + [F]; 403.9
- C-H: [CH2]S(=O)(=O)CC=CCF + [H]; 437.6
- C-H: CS(=O)(=O)[CH]C=CCF + [H]; 368.9
- C-H: CS(=O)(=O)C[C]=CCF + [H]; 461.0
- C-H: CS(=O)(=O)CC=[C]CF + [H]; 462.1
- C-H: CS(=O)(=O)CC=C[CH]F + [H]; 352.6

CC(C)(N)CN:

- C-C: [CH3] + C[C](N)CN; 340.3
- C-N: C[C](C)CN + [NH2]; 364.7
- C-C: C[C](C)N + [CH2]N; 316.9
- C-N: [CH2]C(C)(C)N + [NH2]; 362.2
- C-H: [CH2]C(C)(N)CN + [H]; 425.9
- N-H: CC(C)([NH])CN + [H]; 421.0
- C-H: CC(C)(N)[CH]N + [H]; 392.1
- N-H: CC(C)(N)C[NH] + [H]; 414.9

COc1nc(SC)cs1:

- C-O: [CH3] + CSc1csc([O])n1; 219.7
- C-O: C[O] + CSc1cs[c]n1; 435.9
- C-S: COc1n[c]cs1 + C[S]; 370.1
- C-S: COc1nc([S])cs1 + [CH3]; 272.7
- C-H: [CH2]Oc1nc(SC)cs1 + [H]; 416.4
- C-H: [CH2]Sc1csc(OC)n1 + [H]; 396.7
- C-H: COc1nc(SC)[c]s1 + [H]; 499.2

[N-]=[N+]=NC(=O)CC(=O)OCCc1ccccc1:

- C-N: [N]=[N+]=[N-] + O=[C]CC(=O)OCCc1ccccc1; 333.2
- C-C: [N-]=[N+]=N[C]=O + [CH2]C(=O)OCCc1ccccc1; 356.8
- C-C: [CH2]C(=O)N=[N+]=[N-] + O=[C]OCCc1ccccc1; 367.4
- C-O: [N-]=[N+]=NC(=O)C[C]=O + [O]CCc1ccccc1; 428.7
- C-O: [N-]=[N+]=NC(=O)CC([O])=O + [CH2]Cc1ccccc1; 393.9
- C-C: [CH2]OC(=O)CC(=O)N=[N+]=[N-] + [CH2]c1ccccc1; 336.7
- C-C: [CH2]COC(=O)CC(=O)N=[N+]=[N-] + [c]1ccccc1; 443.0
- C-H: [N-]=[N+]=NC(=O)[CH]C(=O)OCCc1ccccc1 + [H]; 408.0
- C-H: [N-]=[N+]=NC(=O)CC(=O)O[CH]Cc1ccccc1 + [H]; 413.4
- C-H: [N-]=[N+]=NC(=O)CC(=O)OC[CH]c1ccccc1 + [H]; 383.8
- C-H: [N-]=[N+]=NC(=O)CC(=O)OCCc1[c]cccc1 + [H]; 470.6
- C-H: [N-]=[N+]=NC(=O)CC(=O)OCCc1c[c]ccc1 + [H]; 472.4
- C-H: [N-]=[N+]=NC(=O)CC(=O)OCCc1cc[c]cc1 + [H]; 472.9